Computed positions (Å), relaxed molecules. Atoms in no particular order

atom x y z
H1 -4.66 0.82 -2.60
C2 2.24 -0.51 0.66
C3 1.61 -0.27 -0.68
H4 3.94 1.09 3.13
H5 -0.20 1.02 1.27
C6 2.69 -1.99 2.53
H7 -0.64 -0.79 -2.55
C8 2.15 -1.77 1.27
H9 -5.18 -0.54 -1.57
C10 2.89 0.51 1.35
C11 -1.94 0.72 -1.64
C12 -0.36 1.11 0.19
H13 2.97 1.49 0.89
C14 -4.46 0.27 -1.67
H15 1.65 -2.58 0.75
C16 -3.06 -0.29 -1.73
H17 3.77 -1.14 4.18
C18 -1.85 1.23 -0.17
C19 0.10 -0.10 -0.60
H20 -0.33 -1.00 -0.15
C21 3.44 0.29 2.61
H22 2.05 0.62 -1.13
O23 -2.86 -1.48 -1.82
H24 -2.23 2.24 -0.06
H25 2.62 -2.97 2.98
H26 0.18 2.00 -0.15
H27 -2.19 1.55 -2.31
H28 1.84 -1.11 -1.35
H29 -4.56 0.97 -0.85
H30 0.03 0.85 -2.53
C31 -0.56 0.13 -1.96
C32 3.34 -0.96 3.20
H33 -2.43 0.59 0.49

Bonds of each atom but hydrogen, with their lengths:
C2: C3 1.50, C8 1.40, C10 1.39
C3: C2 1.50, C19 1.52, H22 1.09, H28 1.10
C6: C8 1.39, H25 1.08, C32 1.39
C8: C2 1.40, C6 1.39, H15 1.08
C10: C2 1.39, H13 1.09, C21 1.39
C11: C16 1.51, C18 1.56, H27 1.10, C31 1.53
C12: H5 1.10, C18 1.54, C19 1.52, H26 1.10
C14: H1 1.10, H9 1.09, C16 1.51, H29 1.08
C16: C11 1.51, C14 1.51, O23 1.21
C18: C11 1.56, C12 1.54, H24 1.08, H33 1.09
C19: C3 1.52, C12 1.52, H20 1.09, C31 1.53
C21: H4 1.08, C10 1.39, C32 1.39
O23: C16 1.21
C31: H7 1.10, C11 1.53, C19 1.53, H30 1.09
C32: C6 1.39, H17 1.09, C21 1.39

Double bond: C16=O23
Aromatic bonds: C2:C8, C2:C10, C6:C8, C6:C32, C10:C21, C21:C32

C19 [C@H]: H20, C3, C31 anticlockwise seen from C12

SMILES: CC(=O)[C@H]1CC[C@H](Cc2ccccc2)C1

Atoms in the order of the SMILES: C14, C16, O23, C11, C18, C12, C19, C3, C2, C8, C6, C32, C21, C10, C31

---

atom x y z
H1 4.10 2.66 2.22
O2 0.12 -0.22 -0.06
C3 1.93 2.82 2.21
C4 0.87 -1.33 -0.15
H5 3.63 1.14 -0.03
C6 3.15 2.43 1.77
C7 0.69 0.98 -0.60
C8 -0.42 1.87 -1.07
H9 -3.91 -2.15 -1.71
H10 1.61 3.42 3.04
O11 1.97 -1.36 -0.62
O12 0.95 2.36 1.40
C13 -2.31 -2.83 -0.52
H14 -2.45 2.22 -1.43
H15 0.77 -3.39 0.27
C16 -1.71 1.53 -1.07
H17 0.11 -2.35 1.54
H18 -3.70 -3.90 -1.68
C19 -1.20 -2.69 -0.07
C20 1.56 1.64 0.42
C21 2.91 1.65 0.59
H22 -0.11 2.84 -1.43
C23 -3.65 -3.00 -1.08
H24 -4.38 -3.08 -0.28
H25 1.33 0.70 -1.43
C26 0.15 -2.51 0.46
H27 -2.04 0.57 -0.70

Bonds of each atom but hydrogen, with their lengths:
O2: C4 1.34, C7 1.43
C3: C6 1.35, H10 1.07, O12 1.35
C4: O2 1.34, O11 1.20, C26 1.51
C6: H1 1.08, C3 1.35, C21 1.43
C7: O2 1.43, C8 1.50, C20 1.49, H25 1.08
C8: C7 1.50, C16 1.33, H22 1.08
O11: C4 1.20
O12: C3 1.35, C20 1.36
C13: C19 1.21, C23 1.46
C16: C8 1.33, H14 1.07, H27 1.08
C19: C13 1.21, C26 1.46
C20: C7 1.49, O12 1.36, C21 1.36
C21: H5 1.08, C6 1.43, C20 1.36
C23: H9 1.09, C13 1.46, H18 1.08, H24 1.09
C26: C4 1.51, H15 1.09, H17 1.09, C19 1.46

Double bonds: C4=O11, C8=C16
Triple bond: C13#C19
Aromatic bonds: C3:C6, C3:O12, C6:C21, O12:C20, C20:C21

C7 [C@H]: H25, O2, C20 anticlockwise seen from C8

SMILES: C=C[C@H](OC(=O)CC#CC)c1ccco1

Atoms in the order of the SMILES: C16, C8, C7, O2, C4, O11, C26, C19, C13, C23, C20, C21, C6, C3, O12

---

atom x y z
H1 0.19 -2.23 -3.14
C2 1.24 -2.15 -2.88
O3 -0.57 0.10 0.80
H4 0.57 -3.97 -1.08
H5 2.26 -3.93 -0.55
C6 1.54 -3.52 -1.26
O7 -1.91 3.71 0.40
C8 1.43 -1.98 -1.35
H9 1.71 -1.40 -3.52
H10 2.38 -1.50 -1.12
C11 -0.40 1.25 1.51
H12 2.97 -3.49 -2.92
C13 0.35 -1.32 -0.59
C14 -1.68 3.02 2.70
C15 1.89 -3.54 -2.77
N16 0.63 -0.35 0.19
H17 -1.81 0.90 3.05
H18 -2.56 3.23 3.31
C19 -1.69 1.59 2.21
H20 -1.48 5.81 1.17
O21 -1.45 5.25 1.97
H22 -0.80 3.22 3.31
C23 -1.69 3.99 1.55
H24 -0.68 -1.66 -0.71
H25 1.49 -4.34 -3.37
O26 0.61 1.88 1.58
H27 -2.52 1.41 1.52

Bonds of each atom but hydrogen, with their lengths:
C2: H1 1.08, C8 1.55, H9 1.09, C15 1.54
O3: C11 1.36, N16 1.42
C6: H4 1.08, H5 1.09, C8 1.55, C15 1.55
O7: C23 1.20
C8: C2 1.55, C6 1.55, H10 1.09, C13 1.48
C11: O3 1.36, C19 1.51, O26 1.19
C13: C8 1.48, N16 1.28, H24 1.09
C14: H18 1.09, C19 1.51, H22 1.09, C23 1.50
C15: C2 1.54, C6 1.55, H12 1.09, H25 1.08
N16: O3 1.42, C13 1.28
C19: C11 1.51, C14 1.51, H17 1.09, H27 1.09
O21: H20 0.98, C23 1.35
C23: O7 1.20, C14 1.50, O21 1.35
O26: C11 1.19

Double bonds: O7=C23, C11=O26, C13=N16

N16=C13 E: O3 and C8 on opposite sides

SMILES: O=C(O)CCC(=O)O/N=C/C1CCC1

Atoms in the order of the SMILES: O7, C23, O21, C14, C19, C11, O26, O3, N16, C13, C8, C2, C15, C6

---

atom x y z
H1 0.63 1.35 3.16
C2 -1.12 0.03 -1.33
H3 -1.52 2.03 -0.64
C4 0.49 -1.21 -0.04
F5 -0.14 -3.46 -1.47
C6 -0.97 1.12 -0.49
C7 0.90 2.12 2.45
H8 1.34 -0.20 1.64
O9 0.00 2.16 1.36
H10 1.05 -2.11 0.13
C11 -0.57 -2.29 -2.04
H12 1.93 1.96 2.11
H13 -1.80 0.10 -2.16
H14 -1.60 -2.42 -2.36
H15 0.83 3.10 2.93
C16 -0.39 -1.14 -1.11
C17 0.65 -0.12 0.81
C18 -0.08 1.05 0.59
Cl19 0.37 -2.06 -3.55

Bonds of each atom but hydrogen, with their lengths:
C2: C6 1.38, H13 1.08, C16 1.40
C4: H10 1.07, C16 1.39, C17 1.39
F5: C11 1.37
C6: C2 1.38, H3 1.07, C18 1.40
C7: H1 1.08, O9 1.41, H12 1.10, H15 1.09
O9: C7 1.41, C18 1.35
C11: F5 1.37, H14 1.09, C16 1.49, Cl19 1.79
C16: C2 1.40, C4 1.39, C11 1.49
C17: C4 1.39, H8 1.08, C18 1.40
C18: C6 1.40, O9 1.35, C17 1.40
Cl19: C11 1.79

Aromatic bonds: C2:C6, C2:C16, C4:C16, C4:C17, C6:C18, C17:C18

C11 [C@H]: H14, F5, Cl19 anticlockwise seen from C16

SMILES: COc1ccc([C@H](F)Cl)cc1

Atoms in the order of the SMILES: C7, O9, C18, C6, C2, C16, C11, F5, Cl19, C4, C17

---

atom x y z
H1 -4.36 1.39 0.01
H2 -3.58 1.62 1.57
H3 4.15 1.36 1.04
H4 2.92 -2.28 -1.15
C5 0.89 -1.58 -1.34
H6 -1.45 -1.11 -2.54
H7 -3.64 -0.76 0.91
H8 -0.38 1.10 0.27
H9 3.62 0.31 2.37
C10 -0.08 -0.65 -0.93
C11 -2.88 -0.10 0.48
H12 -2.28 2.00 -0.89
H13 5.26 0.14 1.71
C14 2.18 -1.56 -0.84
C15 2.54 -0.58 0.09
C16 1.61 0.38 0.48
C17 -3.40 1.33 0.54
H18 0.62 -2.34 -2.06
O19 -2.48 2.27 0.02
H20 1.87 1.16 1.17
C21 -1.43 -0.75 -1.51
O22 3.83 -0.63 0.53
C23 -2.61 -0.53 -0.93
H24 -3.50 -0.68 -1.54
C25 4.22 0.36 1.46
H26 -1.98 -0.19 1.09
C27 0.31 0.33 -0.03

Bonds of each atom but hydrogen, with their lengths:
C5: C10 1.40, C14 1.38, H18 1.08
C10: C5 1.40, C21 1.47, C27 1.39
C11: H7 1.09, C17 1.52, C23 1.50, H26 1.09
C14: H4 1.08, C5 1.38, C15 1.40
C15: C14 1.40, C16 1.39, O22 1.36
C16: C15 1.39, H20 1.07, C27 1.40
C17: H1 1.10, H2 1.09, C11 1.52, O19 1.41
O19: H12 0.97, C17 1.41
C21: H6 1.09, C10 1.47, C23 1.33
O22: C15 1.36, C25 1.41
C23: C11 1.50, C21 1.33, H24 1.09
C25: H3 1.09, H9 1.09, H13 1.09, O22 1.41
C27: H8 1.08, C10 1.39, C16 1.40

Double bond: C21=C23
Aromatic bonds: C5:C10, C5:C14, C10:C27, C14:C15, C15:C16, C16:C27

C21=C23 Z: C10 and C11 on the same side

SMILES: COc1ccc(/C=C\CCO)cc1

Atoms in the order of the SMILES: C25, O22, C15, C16, C27, C10, C21, C23, C11, C17, O19, C5, C14

---

atom x y z
C1 -0.25 0.14 2.10
C2 0.27 0.35 -1.91
H3 -0.25 -0.38 -2.54
H4 1.15 -1.12 -0.57
C5 1.46 -0.31 -1.24
H6 -2.16 -0.70 -0.68
H7 -1.47 1.53 -1.43
C8 -1.43 -0.13 -0.12
H9 2.15 -0.73 -1.97
C10 -0.72 0.94 -0.90
N11 1.58 -1.60 2.84
H12 -0.76 0.49 2.99
C13 -1.23 -0.50 1.15
C14 0.78 -0.83 2.52
H15 -0.19 1.62 -0.24
H16 -1.80 -1.32 1.55
H17 0.26 0.99 1.65
H18 2.02 0.42 -0.64
H19 0.61 1.15 -2.57

Bonds of each atom but hydrogen, with their lengths:
C1: H12 1.08, C13 1.51, C14 1.48, H17 1.09
C2: H3 1.10, C5 1.52, C10 1.53, H19 1.09
C5: C2 1.52, H4 1.10, H9 1.09, H18 1.10
C8: H6 1.08, C10 1.50, C13 1.34
C10: C2 1.53, H7 1.09, C8 1.50, H15 1.09
N11: C14 1.16
C13: C1 1.51, C8 1.34, H16 1.08
C14: C1 1.48, N11 1.16

Double bond: C8=C13
Triple bond: N11#C14

C8=C13 Z: C10 and C1 on the same side

SMILES: CCC/C=C\CC#N

Atoms in the order of the SMILES: C5, C2, C10, C8, C13, C1, C14, N11

---

atom x y z
C1 0.38 0.24 -0.44
H2 2.09 -0.60 -4.18
H3 -2.48 0.22 1.36
O4 -0.70 1.65 2.71
H5 0.11 -0.25 2.91
H6 1.08 -2.29 -2.63
H7 0.73 2.14 1.30
C8 -1.03 -1.58 -1.13
C9 -0.32 1.85 1.37
O10 2.49 -0.81 -2.10
C11 1.15 -1.27 -2.29
C12 0.15 0.74 3.37
H13 -0.93 2.68 1.01
C14 -1.75 -0.08 0.62
C15 1.75 -0.29 -3.20
C16 0.15 -0.86 -1.27
H17 -0.19 0.67 4.40
H18 1.33 0.77 -0.52
H19 -2.90 -1.75 -0.09
C20 -0.56 0.64 0.49
H21 1.19 1.09 3.36
C22 -1.98 -1.19 -0.19
H23 -1.21 -2.45 -1.75
H24 1.45 0.75 -3.10

Bonds of each atom but hydrogen, with their lengths:
C1: C16 1.40, H18 1.09, C20 1.38
O4: C9 1.41, C12 1.41
C8: C16 1.39, C22 1.39, H23 1.08
C9: O4 1.41, H7 1.09, H13 1.09, C20 1.52
O10: C11 1.43, C15 1.42
C11: H6 1.08, O10 1.43, C15 1.47, C16 1.49
C12: O4 1.41, H5 1.09, H17 1.09, H21 1.10
C14: H3 1.08, C20 1.40, C22 1.39
C15: H2 1.08, O10 1.42, C11 1.47, H24 1.09
C16: C1 1.40, C8 1.39, C11 1.49
C20: C1 1.38, C9 1.52, C14 1.40
C22: C8 1.39, C14 1.39, H19 1.08

Aromatic bonds: C1:C16, C1:C20, C8:C16, C8:C22, C14:C20, C14:C22

SMILES: COCc1cccc([C@H]2CO2)c1

Atoms in the order of the SMILES: C12, O4, C9, C20, C14, C22, C8, C16, C11, C15, O10, C1